# Calculated reaction thermochemistry (gas phase, 298.15 K, from a machine-learned potential, ±2 kJ/mol)

| reaction | type | ΔH (kJ/mol) | ΔG (kJ/mol) |
| --- | --- | --- | --- |
| CS(=O)C(F)(Cl)Cl + hydrogen chloride, Cl → CS(=O)C(F)Cl + chlorine, ClCl | reverse of the chlorination of a saturated carbon | 108 | 105 |
| CS(=O)C(O)F + hydrogen chloride, Cl → CS(=O)C(F)Cl + water, O | reverse of the exchange of chlorine for hydroxyl | 37 | 33 |